# Bonds broken and formed (computed, isolated molecules, 298.15 K, bond dissociation enthalpies in kJ/mol, from a machine-learned potential, ±2 kJ/mol)

CCC(CCCl)C[N+](=O)[O-] + hydrogen fluoride, F -> fluoromethane, CF + CC(CCCl)C[N+](=O)[O-]
Broken: C-C in CCC(CCCl)C[N+](=O)[O-] 377.4, F-H in hydrogen fluoride, F 570.3
Formed: C-F in fluoromethane, CF 461.5, C-H in CC(CCCl)C[N+](=O)[O-] 428.0
ΔH = 947.7 - 889.5 = 58.2 kJ/mol

CCC(CN)CCO + chlorine, ClCl -> chloromethane, CCl + NCC(CCl)CCO
Broken: C-C in CCC(CN)CCO 370.6, Cl-Cl in chlorine, ClCl 242.0
Formed: C-Cl in chloromethane, CCl 349.7, C-Cl in NCC(CCl)CCO 356.0
ΔH = 612.6 - 705.7 = -93.1 kJ/mol